# Calculated bond dissociation enthalpies of Nc1ccc(C=C(C=O)C2CC2)cc1 (isolated molecules, 298.15 K, ±0.6 kcal/mol)

| bond | radicals formed | bond dissociation enthalpy (kcal/mol) |
| --- | --- | --- |
| N-H | [NH]c1ccc(C=C(C=O)C2CC2)cc1 + [H] (hydrogen atom) | 90.1 |
| C-H | Nc1ccc(C=C([C]=O)C2CC2)cc1 + [H] (hydrogen atom) | 90.1 |
| C-C | Nc1ccc(C=[C]C2CC2)cc1 + [CH]=O (formyl radical) | 93.8 |
| C-H | Nc1ccc(C=C(C=O)[C]2CC2)cc1 + [H] (hydrogen atom) | 93.9 |
| C-H | Nc1ccc([C]=C(C=O)C2CC2)cc1 + [H] (hydrogen atom) | 102.1 |
| C-N | [NH2] (amino radical) + O=CC(=Cc1cc[c]cc1)C1CC1 | 105.1 |
| C-H | Nc1ccc(C=C(C=O)C2[CH]C2)cc1 + [H] (hydrogen atom) | 108.0 |
| C-C | Nc1ccc(C=[C]C=O)cc1 + [CH]1CC1 | 110.4 |
| C-H | Nc1c[c]c(C=C(C=O)C2CC2)cc1 + [H] (hydrogen atom) | 110.5 |
| C-H | Nc1[c]cc(C=C(C=O)C2CC2)cc1 + [H] (hydrogen atom) | 113.2 |
| C-C | Nc1cc[c]cc1 + [CH]=C(C=O)C1CC1 | 119.2 |